Bond strengths of COCSC(C)=O (computed, isolated molecules, 298.15 K, machine-learned potential, ±1.8 kJ/mol)

{"bond": "C-H", "radicals_formed": "[CH2]OCSC(C)=O + [H]", "bond_dissociation_enthalpy_kj_per_mol": 407}
{"bond": "C-H", "radicals_formed": "[CH2]C(=O)SCOC + [H]", "bond_dissociation_enthalpy_kj_per_mol": 406}
{"bond": "C-H", "radicals_formed": "CO[CH]SC(C)=O + [H]", "bond_dissociation_enthalpy_kj_per_mol": 397}
{"bond": "C-O", "radicals_formed": "[CH3] + CC(=O)SC[O]", "bond_dissociation_enthalpy_kj_per_mol": 355}
{"bond": "C-C", "radicals_formed": "COCS[C]=O + [CH3]", "bond_dissociation_enthalpy_kj_per_mol": 348}
{"bond": "C-O", "radicals_formed": "C[O] + [CH2]SC(C)=O", "bond_dissociation_enthalpy_kj_per_mol": 334}
{"bond": "C-S", "radicals_formed": "COC[S] + C[C]=O", "bond_dissociation_enthalpy_kj_per_mol": 313}
{"bond": "C-S", "radicals_formed": "[CH2]OC + CC(=O)[S]", "bond_dissociation_enthalpy_kj_per_mol": 311}